Calculated tautomeric equilibria (isolated molecules, 298.15 K, ±0.2 to 0.7 kcal/mol):

tautomer A: tautomer B | ΔH (A to B) (kcal/mol) | ΔG (A to B) (kcal/mol)
NCCN=C(O)c1cccc(C(F)(F)F)c1: NCCNC(=O)c1cccc(C(F)(F)F)c1 | -9.8 | -10.8
C#CC(O)=C(O)Cc1ccc(F)cc1: C#CC(O)C(=O)Cc1ccc(F)cc1 | -3.2 | -2.5
C#CC(O)C(O)=Cc1ccc(F)cc1: C#CC(O)C(=O)Cc1ccc(F)cc1 | -7.9 | -8.1
C#CC(=O)C(O)Cc1ccc(F)cc1: C#CC(O)C(=O)Cc1ccc(F)cc1 | 0.5 | 0.3
COc1ccc(N=CC(O)O)cc1: COc1ccc(NCC(=O)O)cc1 | -20.1 | -19.9
COc1ccc(NC=C(O)O)cc1: COc1ccc(NCC(=O)O)cc1 | -21.3 | -21.2
OC(O)=CC(c1ccccc1)c1ccco1: O=C(O)CC(c1ccccc1)c1ccco1 | -24.6 | -24.5
O=CCCBr: OC=CCBr | 7.3 | 7.6
CP(C)C(O)(C#N)CC(=N)O: CP(C)C(O)(C#N)CC(N)=O | -14.6 | -14.8
CP(C)C(O)(C#N)C=C(N)O: CP(C)C(O)(C#N)CC(N)=O | -23.8 | -23.8
CCC1SC=NC1=O: CCc1scnc1O | -1.3 | -1.3
CN(CCl)C(O)C=S: CN(CCl)C(=O)CS | -26.1 | -27.3
CN(CCl)C(O)=CS: CN(CCl)C(=O)CS | -15.4 | -16.4
C#Cc1cc2c(o1)CC(=S)C=C2: C#Cc1cc2ccc(S)cc2o1 | -21.1 | -21.3
C=C(O)NCNC(=O)NCNC(C)=O: CC(=O)NCNC(=O)NCNC(C)=O | -25.4 | -26.9
C=C(O)NCN=C(O)NCNC(C)=O: CC(=O)NCNC(=O)NCNC(C)=O | -43.7 | -44.8
CC(O)=NCNC(=O)NCN=C(C)O: CC(=O)NCNC(=O)NCNC(C)=O | -28.1 | -30.3
C=C(O)NCNC(=O)NCNC(=C)O: CC(=O)NCNC(=O)NCNC(C)=O | -54.4 | -57.1
O=[N+]([O-])C1=COC(=Cc2ccccc2)N1: O=[N+]([O-])c1coc(Cc2ccccc2)n1 | -19.6 | -19.7
O=C(CC1CCC1)C(O)=CF: O=C(CF)C(=O)CC1CCC1 | -1.9 | -2.6
O=C(C=C1CCC1)C(O)CF: O=C(CF)C(=O)CC1CCC1 | -3.0 | -3.4
O=C(CF)C(O)C=C1CCC1: O=C(CF)C(=O)CC1CCC1 | -9.0 | -8.9
OC(=CF)C(O)C=C1CCC1: O=C(CF)C(=O)CC1CCC1 | -20.4 | -20.5